Relaxed molecules: computed positions (Å); atoms in no particular order

C1: at (2.237, -1.112, -1.030)
H2: at (-4.743, -1.350, 1.803)
C3: at (-1.387, -1.091, 1.325)
C4: at (1.186, 2.775, -0.116)
C5: at (1.389, 0.332, 0.346)
H6: at (1.943, 3.267, -2.018)
H7: at (-2.465, -1.703, -1.823)
O8: at (-0.202, -1.308, -0.791)
C9: at (-3.739, -1.552, -0.091)
C10: at (2.815, 0.050, -0.189)
H11: at (-2.645, -0.942, 3.050)
H12: at (3.485, -0.303, 0.592)
H13: at (2.804, -2.037, -1.102)
C14: at (-3.794, -1.340, 1.286)
C15: at (1.806, 3.569, -0.988)
C16: at (-2.617, -1.111, 1.982)
H17: at (1.067, 3.111, 0.910)
H18: at (1.308, 0.527, 1.416)
H19: at (0.743, 1.227, -1.509)
H20: at (1.951, -0.785, -2.027)
H21: at (2.184, 4.540, -0.700)
C22: at (1.017, -1.104, -0.110)
C23: at (-1.344, -1.310, -0.049)
H24: at (1.116, -1.824, 0.706)
H25: at (-4.649, -1.732, -0.648)
C26: at (0.655, 1.415, -0.437)
H27: at (-0.485, -0.901, 1.885)
C28: at (-2.525, -1.539, -0.757)
H29: at (3.292, 0.867, -0.728)
H30: at (-0.409, 1.364, -0.191)

Bonds of each atom but hydrogen, with their lengths:
C1: C10 1.546, H13 1.087, H20 1.088, C22 1.528
C3: C16 1.395, C23 1.392, H27 1.079
C4: C15 1.332, H17 1.086, C26 1.495
C5: C10 1.549, H18 1.091, C22 1.552, C26 1.525
O8: C22 1.411, C23 1.362
C9: C14 1.394, H25 1.082, C28 1.385
C10: C1 1.546, C5 1.549, H12 1.088, H29 1.089
C14: H2 1.081, C9 1.394, C16 1.386
C15: C4 1.332, H6 1.082, H21 1.081
C16: C3 1.395, H11 1.082, C14 1.386
C22: C1 1.528, C5 1.552, O8 1.411, H24 1.093
C23: C3 1.392, O8 1.362, C28 1.396
C26: C4 1.495, C5 1.525, H19 1.092, H30 1.093
C28: H7 1.080, C9 1.385, C23 1.396

Double bond: C4=C15
Aromatic bonds: C3:C16, C3:C23, C9:C14, C9:C28, C14:C16, C23:C28

SMILES: C=CC[C@@H]1CC[C@@H]1Oc1ccccc1

Atoms in the order of the SMILES: C15, C4, C26, C5, C10, C1, C22, O8, C23, C28, C9, C14, C16, C3

C1: at (-2.914, -0.841, 0.032)
H2: at (1.024, 0.751, 3.449)
C3: at (0.164, -1.477, 0.418)
H4: at (-3.360, -0.700, 1.008)
H5: at (1.815, -0.492, -2.868)
H6: at (1.778, -2.734, 1.076)
C7: at (0.778, 0.131, 2.600)
O8: at (0.481, 1.251, -1.558)
H9: at (-1.413, -0.146, -1.305)
H10: at (0.211, 3.325, -1.541)
C11: at (2.427, 0.118, -2.207)
H12: at (-2.948, -1.885, -1.797)
H13: at (2.516, -0.407, -1.257)
C14: at (-3.390, -1.747, -0.819)
H15: at (-4.232, -2.372, -0.560)
C16: at (1.515, -1.025, 2.353)
C17: at (-0.234, 2.392, -1.241)
C18: at (-0.576, -0.319, 0.655)
O19: at (-2.163, 1.367, -0.109)
H20: at (-1.874, 3.332, -0.417)
C21: at (-0.267, 0.478, 1.752)
C22: at (1.768, 1.440, -1.971)
H23: at (-0.082, -2.104, -0.430)
O24: at (2.269, 2.520, -2.104)
H25: at (-0.838, 1.376, 1.938)
C26: at (-1.403, 2.378, -0.599)
N27: at (3.468, -1.682, 3.927)
H28: at (3.409, 0.276, -2.637)
C29: at (1.204, -1.836, 1.258)
C30: at (2.595, -1.387, 3.225)
C31: at (-1.725, 0.018, -0.272)

Bonds of each atom but hydrogen, with their lengths:
C1: H4 1.082, C14 1.331, C31 1.498
C3: C18 1.395, H23 1.083, C29 1.384
C7: H2 1.080, C16 1.393, C21 1.390
O8: C17 1.383, C22 1.365
C11: H5 1.088, H13 1.089, C22 1.496, H28 1.084
C14: C1 1.331, H12 1.082, H15 1.080
C16: C7 1.393, C29 1.398, C30 1.435
C17: O8 1.383, H10 1.076, C26 1.334
C18: C3 1.395, C21 1.391, C31 1.514
O19: C26 1.356, C31 1.428
C21: C7 1.390, C18 1.391, H25 1.080
C22: O8 1.365, C11 1.496, O24 1.198
O24: C22 1.198
C26: C17 1.334, O19 1.356, H20 1.079
N27: C30 1.158
C29: C3 1.384, H6 1.081, C16 1.398
C30: C16 1.435, N27 1.158
C31: C1 1.498, H9 1.091, C18 1.514, O19 1.428

Double bonds: C1=C14, C17=C26, C22=O24
Triple bond: N27#C30
Aromatic bonds: C3:C18, C3:C29, C7:C16, C7:C21, C16:C29, C18:C21

SMILES: C=C[C@@H](O/C=C\OC(C)=O)c1ccc(C#N)cc1

Atoms in the order of the SMILES: C14, C1, C31, O19, C26, C17, O8, C22, C11, O24, C18, C3, C29, C16, C30, N27, C7, C21